# Reaction energies, computed (gas phase, 298.15 K, ±0.5 kcal/mol)

| reaction | type | heat of reaction (kcal/mol) |
| --- | --- | --- |
| C=CCNCF ⇌ C#CCNCF + [H][H] (hydrogen) | reverse of the hydrogenation of the C#C bond to C=C | 42.3 |
| C#CCNC(F)Cl + Cl (hydrogen chloride) ⇌ C#CCNCF + ClCl (chlorine) | reverse of the chlorination of a saturated carbon | 29.9 |
| C#CC(Cl)NCF + Cl (hydrogen chloride) ⇌ C#CCNCF + ClCl (chlorine) | reverse of the chlorination of a saturated carbon | 27.6 |
| C#C (acetylene) + CCNCF ⇌ C#CCNCF + C (methane) | reverse of the exchange of groups with methane | -4.3 |
| C=CCNCO ⇌ C#CCNCO + [H][H] (hydrogen) | reverse of the hydrogenation of the C#C bond to C=C | 40.8 |
| C#CCNC=O + [H][H] (hydrogen) ⇌ C#CCNCO | reverse of the loss of hydrogen from the alcohol | -2.7 |
| C#CC (propyne) + CNCO ⇌ C#CCNCO + C (methane) | reverse of the exchange of groups with methane | -2.7 |
| C#CCNC(O)Cl + Cl (hydrogen chloride) ⇌ C#CCNCO + ClCl (chlorine) | reverse of the chlorination of a saturated carbon | 34.3 |